**Computed enthalpies of isomers (gas phase, 298.15 K, machine-learned potential, ±1 kJ/mol)**

**C7H10O3Si**

isomer: ΔH relative to the lowest isomer listed (kJ/mol)
C=C/C=C(\[SiH3])C(=O)CC(=O)O: 0.0
C=C/C=C(/[SiH3])C(=O)CC(=O)O: 11.5

**C12H15Cl**

Cc1ccc([C@@H]2CC[C@H]2CCl)cc1: 0.0
Cc1ccc([C@@H]2CC[C@@H]2CCl)cc1: 5.1

**C4H5N3O**

NC(=O)n1ccnc1: 0.0
NC(=O)n1cccn1: 18.9
Nc1ncc(O)cn1: 32.2
Nc1nc(C=O)c[nH]1: 45.4
CC(=O)n1cncn1: 57.3
CC(=O)c1nnc[nH]1: 80.5
Nc1cc(C=O)n[nH]1: 111.1
O=CCc1nnc[nH]1: 111.5
N#CC(O)(C#N)CN: 147.9
C=CCC(=O)N=[N+]=[N-]: 241.7
OCc1cnnnc1: 267.5

**C16H17N**

CN(C)/C=C/c1cccc(-c2ccccc2)c1: 0.0
CN(C)/C=C\c1cccc(-c2ccccc2)c1: 16.2